# Calculated conformers (isolated molecules, atoms numbered as in the SMILES, hydrogens last, ±0.004 eV)

## CC(=O)NC[C@@H](CN)OC(C)=O

| conformer | shape | relative energy (eV) |
| --- | --- | --- |
| 1 | C1-C2-N4-C5 -177°; C2-N4-C5-C6 96°; N4-C5-C6-C7 -62°; C5-C6-C7-N8 -61°; C6-C7-N8-H22 -155°; hydrogen bond N8-H···O3 2.15 Å | 0.000 |
| 2 | C1-C2-N4-C5 173°; C2-N4-C5-C6 -93°; N4-C5-C6-C7 -67°; C5-C6-C7-N8 60°; C6-C7-N8-H22 64°; hydrogen bond N4-H···N8 2.24 Å | 0.015 |
| 3 | C1-C2-N4-C5 -180°; C2-N4-C5-C6 173°; N4-C5-C6-C7 175°; C5-C6-C7-N8 -180°; C6-C7-N8-H22 -57°; hydrogen bond N4-H···O12 2.11 Å | 0.079 |
| 4 | C1-C2-N4-C5 -168°; C2-N4-C5-C6 91°; N4-C5-C6-C7 175°; C5-C6-C7-N8 -178°; C6-C7-N8-H22 178° | 0.088 |
| 5 | C1-C2-N4-C5 -177°; C2-N4-C5-C6 -98°; N4-C5-C6-C7 71°; C5-C6-C7-N8 -176°; C6-C7-N8-H22 174° | 0.095 |

## C=C(C)[C@@H](Cl)CCCC

| conformer | shape | relative energy (eV) |
| --- | --- | --- |
| 1 | C1-C2-C4-Cl5 114°; C2-C4-C6-C7 60°; C4-C6-C7-C8 177°; C6-C7-C8-C9 -179° | 0.000 |
| 2 | C1-C2-C4-Cl5 115°; C2-C4-C6-C7 58°; C4-C6-C7-C8 63°; C6-C7-C8-C9 175° | 0.010 |
| 3 | C1-C2-C4-Cl5 115°; C2-C4-C6-C7 171°; C4-C6-C7-C8 -178°; C6-C7-C8-C9 -180° | 0.013 |
| 4 | C1-C2-C4-Cl5 115°; C2-C4-C6-C7 176°; C4-C6-C7-C8 -56°; C6-C7-C8-C9 -57° | 0.036 |
| 5 | C1-C2-C4-Cl5 115°; C2-C4-C6-C7 171°; C4-C6-C7-C8 -174°; C6-C7-C8-C9 -64° | 0.038 |